Proton affinities (computed, gas phase, 298.15 K, machine-learned potential, ±2 kJ/mol)

CCCC(=O)Nc1cccc(C(=O)OC)c1:

| ion formed | atom | proton affinity (kJ/mol) |
| --- | --- | --- |
| CCCC(=[OH+])Nc1cccc(C(=O)OC)c1 | O | 892.7 |
| CCCC(=O)Nc1cccc(C(=[OH+])OC)c1 | O | 870.2 |
| CCCC(=O)Nc1cccc(C(=O)[OH+]C)c1 | O | 778.6 |

CC(=O)CNc1cccc(O)c1:

| ion formed | atom | proton affinity (kJ/mol) |
| --- | --- | --- |
| CC(=O)C[NH2+]c1cccc(O)c1 | N | 921.1 |
| CC(=O)CNc1cccc([OH2+])c1 | O | 769.4 |

CC(C)(C)CC(=O)Nc1ccccc1:

| ion formed | atom | proton affinity (kJ/mol) |
| --- | --- | --- |
| CC(C)(C)CC(=[OH+])Nc1ccccc1 | O | 905.6 |